Conformers (computed, isolated molecules, atoms numbered as in the SMILES, hydrogens last, ±0.4 kJ/mol)

**N#C/C(=C\c1[nH]ccc1C#N)[C@@H]1CCCN1**

conformer: shape | energy above the lowest (kJ/mol)
1: C3-C4-C5-N6 -1°; C2-C3-C12-C13 61°; hydrogen bond N6-H···N1 2.29 Å | 0.0
2: C3-C4-C5-N6 0°; C2-C3-C12-C13 58°; hydrogen bond N6-H···N1 2.27 Å | 0.7
3: C3-C4-C5-N6 1°; C2-C3-C12-C13 -72° | 1.0
4: C3-C4-C5-N6 -2°; C2-C3-C12-C13 -48° | 6.6

**N#C/C(=C\c1c(Cl)nnn1C(=O)C[C@@H](O)c1ccccc1)[N+](=O)[O-]**

1: C3-C4-C5-C6 48°; N9-N10-C11-O12 171°; N10-C11-C13-C14 -64°; C11-C13-C14-O15 -158°; C13-C14-O15-H29 180° | 0.0
2: C3-C4-C5-C6 -46°; N9-N10-C11-O12 -168°; N10-C11-C13-C14 60°; C11-C13-C14-O15 -106°; C13-C14-O15-H29 52°; hydrogen bond O15-H···N9 2.06 Å | 1.3
3: C3-C4-C5-C6 -47°; N9-N10-C11-O12 163°; N10-C11-C13-C14 -105°; C11-C13-C14-O15 -75°; C13-C14-O15-H29 48°; hydrogen bond O15-H···O12 2.21 Å | 1.7
4: C3-C4-C5-C6 -48°; N9-N10-C11-O12 172°; N10-C11-C13-C14 -109°; C11-C13-C14-O15 56°; C13-C14-O15-H29 176° | 5.3
5: C3-C4-C5-C6 49°; N9-N10-C11-O12 171°; N10-C11-C13-C14 -65°; C11-C13-C14-O15 -159°; C13-C14-O15-H29 -71° | 6.3

**N#C/C(=C/c1ccc(Br)cc1)c1cnccn1**

1: C3-C4-C5-C6 144°; C2-C3-C12-C13 130° | 0.0
2: C3-C4-C5-C6 -37°; C2-C3-C12-C13 -34° | 0.9

**N#C/C(=C\c1cnc2c(ccc3cnnnc32)n1)c1nnon1**

1: C3-C4-C5-C6 -180°; C2-C3-C19-N20 180° | 0.0
2: C3-C4-C5-C6 6°; C2-C3-C19-N20 -180° | 3.2
3: C3-C4-C5-C6 173°; C2-C3-C19-N20 -9° | 5.7
4: C3-C4-C5-C6 9°; C2-C3-C19-N20 1° | 8.4

**N#C/C(=N/O)C1(Sc2ncon2)CCCCC1**

1: C3-N4-O5-H18 178°; C2-C3-C6-S7 127°; C3-C6-S7-C8 -56°; C6-S7-C8-N9 -178°; C3 on C6 equatorial; S7 on C6 axial | 0.0
2: C3-N4-O5-H18 178°; C2-C3-C6-S7 120°; C3-C6-S7-C8 -59°; C6-S7-C8-N9 -176°; C3 on C6 axial; S7 on C6 equatorial | 0.7
3: C3-N4-O5-H18 177°; C2-C3-C6-S7 118°; C3-C6-S7-C8 -69°; C6-S7-C8-N9 41°; C3 on C6 axial; S7 on C6 equatorial | 0.8
4: C3-N4-O5-H18 -178°; C2-C3-C6-S7 -94°; C3-C6-S7-C8 56°; C6-S7-C8-N9 74°; C3 on C6 axial; S7 on C6 equatorial | 1.1
5: C3-N4-O5-H18 -178°; C2-C3-C6-S7 -128°; C3-C6-S7-C8 53°; C6-S7-C8-N9 2°; C3 on C6 equatorial; S7 on C6 axial | 2.5

**N#C/C(=N\O)C1(Sc2ncon2)CCCCC1**

1: C3-N4-O5-H18 -178°; C2-C3-C6-S7 55°; C3-C6-S7-C8 61°; C6-S7-C8-N9 -177°; C3 on C6 equatorial; S7 on C6 axial | 0.0
2: C3-N4-O5-H18 -180°; C2-C3-C6-S7 75°; C3-C6-S7-C8 58°; C6-S7-C8-N9 75°; C3 on C6 axial; S7 on C6 equatorial | 1.2
3: C3-N4-O5-H18 179°; C2-C3-C6-S7 69°; C3-C6-S7-C8 61°; C6-S7-C8-N9 -81°; C3 on C6 axial; S7 on C6 equatorial | 1.4
4: C3-N4-O5-H18 -180°; C2-C3-C6-S7 69°; C3-C6-S7-C8 63°; C6-S7-C8-N9 80°; C3 on C6 equatorial; S7 on C6 axial | 2.8
5: C3-N4-O5-H18 -179°; C2-C3-C6-S7 136°; C3-C6-S7-C8 -55°; C6-S7-C8-N9 179°; C3 on C6 equatorial; S7 on C6 axial | 6.2